Reaction enthalpies from bond strengths (computed, isolated molecules, 298.15 K, bond dissociation enthalpies in kJ/mol, machine-learned potential, ±1.8 kJ/mol)

CC(C)CBS + ClCl (chlorine) -> Cl (hydrogen chloride) + CC(C)C(Cl)BS
Broken: H-C in CC(C)CBS 379.0, Cl-Cl in ClCl (chlorine) 242.0
Formed: H-Cl in Cl (hydrogen chloride) 431.1, C-Cl in CC(C)C(Cl)BS 312.9
ΔH = 621.0 - 744.0 = -123.0 kJ/mol

CCBCN + C (methane) -> CCCBCN + [H][H] (hydrogen)
Broken: C-H in CCBCN 404.3, C-H in C (methane) 438.0
Formed: C-C in CCCBCN 355.0, H-H in [H][H] (hydrogen) 435.4
ΔH = 842.3 - 790.4 = 51.9 kJ/mol

CN(C)BCCc1ccccc1 + OO (hydrogen peroxide) -> CN(C)BCO + OCc1ccccc1 (benzyl alcohol)
Broken: C-C in CN(C)BCCc1ccccc1 296.0, O-O in OO (hydrogen peroxide) 209.5
Formed: C-O in CN(C)BCO 350.6, C-O in OCc1ccccc1 (benzyl alcohol) 340.2
ΔH = 505.5 - 690.8 = -185.3 kJ/mol

COBCCN + [H][H] (hydrogen) -> CCBOC + N (ammonia)
Broken: C-N in COBCCN 355.0, H-H in [H][H] (hydrogen) 435.4
Formed: C-H in CCBOC 414.6, N-H in N (ammonia) 448.6
ΔH = 790.4 - 863.2 = -72.8 kJ/mol